# Bond dissociation enthalpy by substituent (calculated, gas phase, 298.15 K, ±3 kJ/mol)

| substituent | molecule | product | bond dissociation enthalpy (kJ/mol) |
| --- | --- | --- | --- |
| isopropyl | CC(C)c1ccc2cc(C=O)oc2c1 | CC(C)c1ccc2[c]c(C=O)oc2c1 + [H] | 504.8 |
| methyl | Cc1ccc2cc(C=O)oc2c1 | Cc1ccc2[c]c(C=O)oc2c1 + [H] | 505.2 |
| acetamido | CC(=O)Nc1ccc2cc(C=O)oc2c1 | CC(=O)Nc1ccc2[c]c(C=O)oc2c1 + [H] | 506.0 |
| formyl | O=Cc1ccc2cc(C=O)oc2c1 | O=Cc1ccc2[c]c(C=O)oc2c1 + [H] | 506.8 |
| methylsulfonyl | CS(=O)(=O)c1ccc2cc(C=O)oc2c1 | CS(=O)(=O)c1ccc2[c]c(C=O)oc2c1 + [H] | 508.0 |